**Bonds broken and formed, calculated (isolated molecules, 298.15 K, bond dissociation enthalpies in kJ/mol, ±2 kJ/mol)**

CNc1ccc(C)s1 + ClCl (chlorine) → CNc1ccc(CCl)s1 + Cl (hydrogen chloride)
Broken: C-H in CNc1ccc(C)s1 355.3, Cl-Cl in ClCl (chlorine) 242.0
Formed: C-Cl in CNc1ccc(CCl)s1 281.3, H-Cl in Cl (hydrogen chloride) 431.1
ΔH = 597.3 - 712.4 = -115.1 kJ/mol